# Computed enthalpies of homolysis of O=C(Nc1cnncn1)Nc1cccc2cnccc12 (gas phase, 298.15 K, some bonds left out, machine-learned potential, ±0.03 eV)

bond	radicals formed	enthalpy of homolysis (eV)
C-N	O=[C]Nc1cccc2cnccc12 + [NH]c1cnncn1	4.035
C-N	[NH]C(=O)Nc1cccc2cnccc12 + [c]1cnncn1	4.698
C-N	O=[C]Nc1cnncn1 + [NH]c1cccc2cnccc12	3.598
N-H	O=C([N]c1cnncn1)Nc1cccc2cnccc12 + hydrogen atom ([H])	4.658
C-H	O=C(Nc1[c]nncn1)Nc1cccc2cnccc12 + hydrogen atom ([H])	4.659
C-H	O=C(Nc1cnn[c]n1)Nc1cccc2cnccc12 + hydrogen atom ([H])	4.786
N-H	O=C([N]c1cccc2cnccc12)Nc1cnncn1 + hydrogen atom ([H])	3.965
C-H	O=C(Nc1cnncn1)Nc1[c]ccc2cnccc12 + hydrogen atom ([H])	4.921
C-H	O=C(Nc1cnncn1)Nc1c[c]cc2cnccc12 + hydrogen atom ([H])	4.902
C-H	O=C(Nc1cnncn1)Nc1cc[c]c2cnccc12 + hydrogen atom ([H])	4.954
C-H	O=C(Nc1cnncn1)Nc1cccc2[c]nccc12 + hydrogen atom ([H])	4.618
C-H	O=C(Nc1cnncn1)Nc1cccc2cn[c]cc12 + hydrogen atom ([H])	4.724
C-H	O=C(Nc1cnncn1)Nc1cccc2cnc[c]c12 + hydrogen atom ([H])	4.856